# Vibrations, calculated (isolated molecules, harmonic)

## N#CN1CC[C@H](c2ccccc2)C1, C11H12N2

Harmonic vibrations (cm^-1): 27, 54, 89, 119, 167, 186, 259, 297, 312, 411, 507, 521, 526, 546, 602, 627, 639, 712, 767, 796, 844, 859, 892, 929, 944, 969, 989, 998, 1008, 1019, 1051, 1086, 1103, 1122, 1166, 1174, 1194, 1202, 1213, 1238, 1266, 1280, 1307, 1317, 1346, 1353, 1364, 1386, 1408, 1490, 1496, 1528, 1533, 1539, 1634, 1655, 2272, 3027, 3046, 3055, 3067, 3106, 3111, 3131, 3169, 3172, 3188, 3197, 3209
Zero-point energy: 5.692 eV
Entropy at 298.15 K (vibrations below 60 cm^-1 counted as 60): 438.5 J/(mol K)
Rotational constants (GHz): 2.398, 0.375, 0.371

## NC(=O)[C@H]1CCN(Br)C1, C5H9BrN2O

Harmonic vibrations (cm^-1): 44, 82, 127, 206, 265, 272, 308, 344, 416, 438, 545, 658, 694, 754, 778, 827, 866, 931, 962, 997, 1010, 1059, 1107, 1129, 1143, 1191, 1228, 1262, 1292, 1314, 1334, 1352, 1364, 1396, 1501, 1510, 1528, 1621, 1762, 3007, 3009, 3085, 3120, 3123, 3128, 3141, 3555, 3717
Zero-point energy: 3.999 eV
Entropy at 298.15 K (vibrations below 60 cm^-1 counted as 60): 401.3 J/(mol K)
Rotational constants (GHz): 2.860, 0.557, 0.516